# Tautomers, computed (gas phase, 298.15 K, ±0.4 kcal/mol)

tautomer A	tautomer B	ΔH (A to B) (kcal/mol)	ΔG (A to B) (kcal/mol)
NCc1cn[nH]c(=S)c1	NCc1cnnc(S)c1	5.2	4.7
COC(O)=CC(C)C	COC(=O)CC(C)C	-26.0	-25.9
NCCNC=C(O)O	NCCNCC(=O)O	-22.4	-22.7
C=C(O)C(CC)=NC	CCC(=NC)C(C)=O	-6.2	-7.6
C=NC=CO	C=NCC=O	0.6	-0.4
CCN=C(O)NC1CO1	CCNC(=O)NC1CO1	-18.9	-19.3
CCNC(O)=NC1CO1	CCNC(=O)NC1CO1	-10.4	-10.8
O=C1CN=CO1	Oc1cnco1	12.6	11.9
C#CCC(C#C)=NO	C#CCC(C#C)N=O	17.7	17.2
CCc1cnc(=N)[nH]c1	CCc1cnc(N)nc1	-17.5	-17.3
C#CC1=CC=CCC1=S	C#Cc1ccccc1S	-28.0	-27.5
C=C(O)CC(C)CSC	CSCC(C)CC(C)=O	-12.5	-13.0
CSCC(C)C=C(C)O	CSCC(C)CC(C)=O	-13.0	-12.5
OC=COC(O)=CBr	O=CCOC(=O)CBr	-30.5	-30.3
O=CCOC(O)=CBr	O=CCOC(=O)CBr	-23.7	-23.9
O=C(CBr)OC=CO	O=CCOC(=O)CBr	-6.7	-6.5